## Calculated reaction thermochemistry (isolated molecules, 298.15 K, machine-learned potential, ±0.8 kcal/mol)

| reaction | reaction enthalpy (kcal/mol) | Gibbs energy of reaction (kcal/mol) |
| --- | --- | --- |
| CN(C)C1CCCC(O)O1 = CN(C)C1CCC=CO1 + O | 13.5 | 1.9 |
| CN(C)C1CCCC(O)O1 = CN(C)C1CCCC(=O)O1 + [H][H] | 7.6 | -1.8 |
| CN(C)C1CCCC(O)O1 + ClCl = CN(C)C1CCC(Cl)C(O)O1 + Cl | -29.6 | -29.0 |
| CN(C)C1CCCC(O)O1 + ClCl = CN(CCl)C1CCCC(O)O1 + Cl | -32.3 | -31.6 |
| CN(C)C1CCCC(S(C)(=O)=O)O1 + ClCl = CN(CCl)C1CCCC(S(C)(=O)=O)O1 + Cl | -32.0 | -31.1 |
| CN(C)C1CCCC(S(C)(=O)=O)O1 + ClCl = CN(C)C1(Cl)CCCC(S(C)(=O)=O)O1 + Cl | -35.5 | -35.1 |
| CN(C)C1CCCC(S)O1 + ClCl = CN(C)C1CC(Cl)CC(S)O1 + Cl | -31.2 | -30.7 |
| CN(C)C1CCCC(S)O1 + ClCl = CN(CCl)C1CCCC(S)O1 + Cl | -32.2 | -31.5 |
| COC(=O)C1CCCC(Br)O1 = COC(=O)C1CCC=CO1 + Br | 16.4 | 5.6 |
| COC(=O)C1CCCC(Br)O1 + ClCl = O=C(OCCl)C1CCCC(Br)O1 + Cl | -28.0 | -26.9 |
| COC(=O)C1CCCC(Br)O1 + Cl = COC(=O)C1CCCC(Cl)O1 + Br | 1.7 | 1.7 |
| COC(=O)C1CCCC(Br)O1 + O = CO + O=C(O)C1CCCC(Br)O1 | 4.3 | 3.4 |
| COC(=O)C1CCCC(C#N)O1 + C = CC1CCCC(C#N)O1 + COC=O | 3.3 | 1.4 |
| COC(=O)C1CCCC(C#N)O1 + C = C#N + COC(=O)C1CCCC(C)O1 | 4.2 | 3.8 |
| COC(=O)C1CCCC(C#N)O1 + ClCl = COC(=O)C1(Cl)CCCC(C#N)O1 + Cl | -30.3 | -29.4 |
| COC(=O)C1CCCC(C#N)O1 + O = CO + N#CC1CCCC(C(=O)O)O1 | 4.4 | 3.4 |
| COC(=O)C1CCCC(C(=O)OC)O1 + ClCl = COC(=O)C1CCCC(C(=O)OCCl)O1 + Cl | -28.3 | -27.2 |
| COC(=O)C1CCCC(C(=O)OC)O1 + O = CO + COC(=O)C1CCCC(C(=O)O)O1 | 2.7 | 1.3 |
| COC(=O)C1CCCC(C(=O)OC)O1 + C = COC(=O)C1CCCC(C)O1 + COC=O | 4.2 | 2.0 |
| COC(=O)C1CCCC(C(=O)OC)O1 + ClCl = COC(=O)C1CCCC(Cl)(C(=O)OC)O1 + Cl | -31.6 | -31.0 |
| COC(=O)C1CCCC(C(C)=O)O1 + C = CC(=O)C1CCCC(C)O1 + COC=O | 4.4 | 2.1 |
| COC(=O)C1CCCC(C(C)=O)O1 + O = COC(=O)C1CCCC(C(C)(O)O)O1 | -6.7 | 5.3 |
| COC(=O)C1CCCC(C(C)=O)O1 + ClCl = COC(=O)C1(Cl)CCCC(C(C)=O)O1 + Cl | -31.4 | -30.7 |
| COC(=O)C1CCCC(C(C)=O)O1 + O = CC(=O)C1CCCC(C(=O)O)O1 + CO | 4.6 | 3.3 |
| COC(=O)C1CCCC(C(F)(F)F)O1 + C = COC(=O)C1CCCC(C)O1 + FC(F)F | 5.5 | 3.5 |
| COC(=O)C1CCCC(C(F)(F)F)O1 + ClCl = COC(=O)C1CC(Cl)CC(C(F)(F)F)O1 + Cl | -30.3 | -29.7 |
| COC(=O)C1CCCC(C(F)(F)F)O1 + O = CO + O=C(O)C1CCCC(C(F)(F)F)O1 | 4.4 | 3.1 |
| COC(=O)C1CCCC(C(F)(F)F)O1 + ClCl = COC(=O)C1OC(C(F)(F)F)CCC1Cl + Cl | -28.7 | -28.0 |